# Bonds broken and formed (computed, gas phase, 298.15 K, bond dissociation enthalpies in kcal/mol, machine-learned potential, ±0.6 kcal/mol)

C=Cc1cc(-c2ccccc2)on1 + water (O) -> C=Cc1cc(O)on1 + benzene (c1ccccc1): ΔH 13.6 kcal/mol
  broken: C-C in C=Cc1cc(-c2ccccc2)on1 126.4, O-H in water (O) 118.6
  formed: C-O in C=Cc1cc(O)on1 118.8, C-H in benzene (c1ccccc1) 112.6

O=C(OCC(F)(F)F)C(O)c1ccccc1 + chloromethane (CCl) -> methane (C) + O=C(OCC(F)(F)F)C(O)(Cl)c1ccccc1: ΔH -5.5 kcal/mol
  broken: H-C in O=C(OCC(F)(F)F)C(O)c1ccccc1 76.0, C-Cl in chloromethane (CCl) 83.6
  formed: H-C in methane (C) 104.7, C-Cl in O=C(OCC(F)(F)F)C(O)(Cl)c1ccccc1 60.4

FC(F)(F)N1CCC(Br)C1 + chloromethane (CCl) -> bromomethane (CBr) + FC(F)(F)N1CCC(Cl)C1: ΔH -0.7 kcal/mol
  broken: Br-C in FC(F)(F)N1CCC(Br)C1 67.3, C-Cl in chloromethane (CCl) 83.6
  formed: Br-C in bromomethane (CBr) 70.2, C-Cl in FC(F)(F)N1CCC(Cl)C1 81.4